# Electron affinities of radicals (computed, isolated molecules, 298.15 K, machine-learned potential, ±2 kJ/mol)

radical: anion; electron affinity (kJ/mol)
[O]C=CC(=O)Cc1ccc(Cl)cc1: O=C(C=C[O-])Cc1ccc(Cl)cc1; 313.2
O=C([CH]c1ccc(Cl)cc1)C=CO: O=C(C=CO)[CH-]c1ccc(Cl)cc1; 249.3
[O]C=CC(=O)Cc1ccco1: O=C(C=C[O-])Cc1ccco1; 293.2
O=C([CH]c1ccco1)C=CO: O=C(C=CO)[CH-]c1ccco1; 227.4
[O]C(=O)CC(=O)C=CO: O=C([O-])CC(=O)C=CO; 378.2
O=C(O)[CH]C(=O)C=CO: O=C(O)[CH-]C(=O)C=CO; 336.1
[O]C=CC(=O)CC(=O)O: O=C(O)CC(=O)C=C[O-]; 361.9
[O]C(=O)CC(O)=CC(=O)CCCO: O=C([O-])CC(O)=CC(=O)CCCO; 416.2
O=C(O)[CH]C(O)=CC(=O)CCCO: O=C(O)[CH-]C(O)=CC(=O)CCCO; 335.3
[O]C(=CC(=O)CCCO)CC(=O)O: O=C(O)CC([O-])=CC(=O)CCCO; 374.4
[O]CCCC(=O)C=C(O)CC(=O)O: O=C(O)CC(O)=CC(=O)CCC[O-]; 248.4